Conformers (calculated, isolated molecules, atoms numbered as in the SMILES, hydrogens last, machine-learned potential, ±0.1 kcal/mol)

**CP(C)c1cc(C2CC2)on1**

conformer,shape,ΔE (kcal/mol)
1,C1-P2-C4-C5 -126°; C5-C6-C7-C8 -145°,0.00
2,C1-P2-C4-C5 172°; C5-C6-C7-C8 2°,0.18
3,C1-P2-C4-C5 -174°; C5-C6-C7-C8 -28°,0.27
4,C1-P2-C4-C5 131°; C5-C6-C7-C8 -35°,0.95

**CP(C)c1cc(C=O)no1**

conformer,shape,ΔE (kcal/mol)
1,C1-P2-C4-C5 128°; C5-C6-C7-O8 0°,0.00
2,C1-P2-C4-C5 51°; C5-C6-C7-O8 0°,1.84
3,C1-P2-C4-C5 130°; C5-C6-C7-O8 -180°,4.32

**CP(C)c1cc(CF)on1**

conformer,shape,ΔE (kcal/mol)
1,C1-P2-C4-C5 170°; C5-C6-C7-F8 2°,0.00
2,C1-P2-C4-C5 129°; C5-C6-C7-F8 1°,0.92

**CP(C)c1cc(Cc2ccccc2)no1**

conformer,shape,ΔE (kcal/mol)
1,C1-P2-C4-C5 -130°; C5-C6-C7-C8 -65°; C6-C7-C8-C9 -59°,0.00
2,C1-P2-C4-C5 -133°; C5-C6-C7-C8 -59°; C6-C7-C8-C9 117°,0.01
3,C1-P2-C4-C5 -131°; C5-C6-C7-C8 61°; C6-C7-C8-C9 74°,0.08

**CP(C)c1cc(OC(F)(F)F)no1**

conformer,shape,ΔE (kcal/mol)
1,C1-P2-C4-C5 130°; C5-C6-O7-C8 180°; C6-O7-C8-F9 -180°,0.00
2,C1-P2-C4-C5 130°; C5-C6-O7-C8 0°; C6-O7-C8-F9 -61°,0.18
3,C1-P2-C4-C5 133°; C5-C6-O7-C8 28°; C6-O7-C8-F9 173°,0.26
4,C1-P2-C4-C5 19°; C5-C6-O7-C8 178°; C6-O7-C8-F9 62°,0.66

**CP(C)c1cc(Oc2ccccc2)on1**

conformer,shape,ΔE (kcal/mol)
1,C1-P2-C4-C5 -70°; C5-C6-O7-C8 -5°; C6-O7-C8-C9 106°,0.00
2,C1-P2-C4-C5 167°; C5-C6-O7-C8 3°; C6-O7-C8-C9 -100°,0.03
3,C1-P2-C4-C5 -170°; C5-C6-O7-C8 0°; C6-O7-C8-C9 88°,0.03
4,C1-P2-C4-C5 162°; C5-C6-O7-C8 -5°; C6-O7-C8-C9 94°,0.15
5,C1-P2-C4-C5 52°; C5-C6-O7-C8 3°; C6-O7-C8-C9 82°,1.17